Computed enthalpies of isomers (gas phase, 298.15 K)

C9H18OSSi (±0.2 kcal/mol):

isomer: enthalpy above the lowest of these (kcal/mol)
C=C(CO/C=C/SC)[Si](C)(C)C: 0.2
C=C(CO/C=C\SC)[Si](C)(C)C: 0.0

C7H7FO (±0.19 kcal/mol):

C#C[C@H](/C=C/F)OC=C: 0.4
C#C[C@H](/C=C\F)OC=C: 0.0

C4H7ClO2S (±0.18 kcal/mol):

C[S@](=O)/C=C/[C@H](O)Cl: 0.4
C[S@](=O)/C=C\[C@H](O)Cl: 0.4
C[S@](=O)/C=C/[C@@H](O)Cl: 0.2
C[S@](=O)/C=C\[C@@H](O)Cl: 0.0

C13H28NO4PS (±0.3 kcal/mol):

C[P@](CS(C)(=O)=O)[C@H]1COCN(CO)[C@@]1(C)C(C)(C)C: 2.1
C[P@](CS(C)(=O)=O)[C@@H]1COCN(CO)[C@]1(C)C(C)(C)C: 0.6
C[P@](CS(C)(=O)=O)[C@@H]1COCN(CO)[C@@]1(C)C(C)(C)C: 0.0

C8H7NO3 (±0.2 kcal/mol):

O=C(O)/C(=N\O)c1ccccc1: 1.6
O=C(O)/C(=N/O)c1ccccc1: 0.0

C13H16O (±0.2 kcal/mol):

OCC/C=C(\c1ccccc1)C1CC1: 1.3
OCC/C=C(/c1ccccc1)C1CC1: 0.0

C3H9NO2SSi (±0.4 kcal/mol):

CS(=O)(=O)C(=N)C[SiH3]: 73.2
CSCO[SiH2]C(N)=O: 26.0
CC(=O)NCO[SiH2]S: 0.0

C15H22N2O4S (±0.3 kcal/mol):

CN(C)[C@H]1OCO[C@H]1C[C@@H]1C[C@@H](S(C)(=O)=O)c2cccnc21: 2.0
CN(C)[C@H]1OCO[C@H]1C[C@H]1C[C@@H](S(C)(=O)=O)c2cccnc21: 1.8
CN(C)[C@H]1OCO[C@H]1C[C@H]1C[C@H](S(C)(=O)=O)c2cccnc21: 1.7
CN(C)[C@H]1OCO[C@H]1C[C@@H]1C[C@H](S(C)(=O)=O)c2cccnc21: 0.0